Bond dissociation enthalpies, calculated (isolated molecules, 298.15 K, machine-learned potential, ±0.5 kcal/mol)

CC#CC(CO)CO

bond	radicals formed	bond dissociation enthalpy (kcal/mol)
C-C	methyl radical ([CH3]) + [C]#CC(CO)CO	125.4
C-C	[C]#CC + OC[CH]CO	125.0
O-H	CC#CC(C[O])CO + hydrogen atom ([H])	104.9
C-H	CC#CC([CH]O)CO + hydrogen atom ([H])	95.8
C-O	[CH2]C(C#CC)CO + hydroxyl radical ([OH])	95.5
C-H	[CH2]C#CC(CO)CO + hydrogen atom ([H])	91.3
C-H	CC#C[C](CO)CO + hydrogen atom ([H])	88.8
C-C	CC#C[CH]CO + [CH2]O	76.9

CC#CCC(CO)CC#N

bond	radicals formed	bond dissociation enthalpy (kcal/mol)
C-C	methyl radical ([CH3]) + [C]#CCC(CO)CC#N	125.9
C-C	[C]#CC + [CH2]C(CO)CC#N	125.3
C-C	[CH2]C(CO)CC#CC + [C]#N	122.6
O-H	CC#CCC(C[O])CC#N + hydrogen atom ([H])	105.8
C-H	CC#CC[C](CO)CC#N + hydrogen atom ([H])	99.9
C-H	CC#CCC([CH]O)CC#N + hydrogen atom ([H])	95.9
C-O	[CH2]C(CC#N)CC#CC + hydroxyl radical ([OH])	95.4
C-H	CC#CCC([CH]C#N)CO + hydrogen atom ([H])	94.6
C-H	[CH2]C#CCC(CO)CC#N + hydrogen atom ([H])	91.2
C-H	CC#C[CH]C(CO)CC#N + hydrogen atom ([H])	89.7
C-C	CC#CC[CH]CC#N + [CH2]O	89.3
C-C	CC#CC[CH]CO + [CH2]C#N	84.8
C-C	[CH2]C#CC + N#CC[CH]CO	80.3

CC#CCC(CO)SC

bond	radicals formed	bond dissociation enthalpy (kcal/mol)
C-C	methyl radical ([CH3]) + [C]#CCC(CO)SC	125.6
C-C	[C]#CC + [CH2]C(CO)SC	123.0
O-H	CC#CCC(C[O])SC + hydrogen atom ([H])	105.8
C-O	[CH2]C(CC#CC)SC + hydroxyl radical ([OH])	95.3
C-H	CC#CC[C](CO)SC + hydrogen atom ([H])	94.6
C-H	[CH2]SC(CO)CC#CC + hydrogen atom ([H])	94.2
C-H	CC#CCC([CH]O)SC + hydrogen atom ([H])	93.5
C-H	[CH2]C#CCC(CO)SC + hydrogen atom ([H])	91.4
C-H	CC#C[CH]C(CO)SC + hydrogen atom ([H])	87.2
C-C	CC#CC[CH]SC + [CH2]O	82.4
C-S	CC#CC[CH]CO + C[S]	74.3
C-S	CC#CCC([S])CO + methyl radical ([CH3])	74.0
C-C	[CH2]C#CC + CS[CH]CO	72.1

CC#CCC(CO)c1cccs1

bond	radicals formed	bond dissociation enthalpy (kcal/mol)
C-C	methyl radical ([CH3]) + [C]#CCC(CO)c1cccs1	125.8
C-C	[C]#CC + [CH2]C(CO)c1cccs1	124.4
C-H	CC#CCC(CO)c1cc[c]s1 + hydrogen atom ([H])	117.6
C-H	CC#CCC(CO)c1[c]ccs1 + hydrogen atom ([H])	115.6
C-H	CC#CCC(CO)c1c[c]cs1 + hydrogen atom ([H])	115.5
C-C	CC#CC[CH]CO + [c]1cccs1	108.9
O-H	CC#CCC(C[O])c1cccs1 + hydrogen atom ([H])	105.6
C-H	CC#CCC([CH]O)c1cccs1 + hydrogen atom ([H])	96.2
C-O	[CH2]C(CC#CC)c1cccs1 + hydroxyl radical ([OH])	95.6
C-H	[CH2]C#CCC(CO)c1cccs1 + hydrogen atom ([H])	91.0
C-H	CC#C[CH]C(CO)c1cccs1 + hydrogen atom ([H])	89.0
C-H	CC#CC[C](CO)c1cccs1 + hydrogen atom ([H])	86.4
C-C	CC#CC[CH]c1cccs1 + [CH2]O	73.5
C-C	[CH2]C#CC + OC[CH]c1cccs1	64.7

CC(=O)C(C)CO

bond	radicals formed	bond dissociation enthalpy (kcal/mol)
O-H	CC(=O)C(C)C[O] + hydrogen atom ([H])	107.1
C-H	[CH2]C(CO)C(C)=O + hydrogen atom ([H])	101.3
C-O	[CH2]C(C)C(C)=O + hydroxyl radical ([OH])	96.9
C-H	[CH2]C(=O)C(C)CO + hydrogen atom ([H])	96.1
C-H	CC(=O)C(C)[CH]O + hydrogen atom ([H])	94.5
C-H	C[C](CO)C(C)=O + hydrogen atom ([H])	90.3
C-C	methyl radical ([CH3]) + CC([C]=O)CO	85.0
C-C	acetyl radical (C[C]=O) + C[CH]CO	83.9
C-C	CC(=O)[CH]CO + methyl radical ([CH3])	82.5
C-C	C[CH]C(C)=O + [CH2]O	78.8

CC(=O)CC(C)CO

bond	radicals formed	bond dissociation enthalpy (kcal/mol)
O-H	CC(=O)CC(C)C[O] + hydrogen atom ([H])	105.1
C-H	[CH2]C(CO)CC(C)=O + hydrogen atom ([H])	101.9
C-H	C[C](CO)CC(C)=O + hydrogen atom ([H])	96.7
C-H	[CH2]C(=O)CC(C)CO + hydrogen atom ([H])	96.3
C-O	[CH2]C(C)CC(C)=O + hydroxyl radical ([OH])	95.9
C-H	CC(=O)CC(C)[CH]O + hydrogen atom ([H])	93.2
C-H	CC(=O)[CH]C(C)CO + hydrogen atom ([H])	92.0
C-C	CC(=O)C[CH]CO + methyl radical ([CH3])	88.7
C-C	C[CH]CC(C)=O + [CH2]O	86.9
C-C	methyl radical ([CH3]) + CC(CO)C[C]=O	85.6
C-C	acetyl radical (C[C]=O) + [CH2]C(C)CO	85.2
C-C	[CH2]C(C)=O + C[CH]CO	84.6

CC(=O)CC(CO)CC(C)=O

bond	radicals formed	bond dissociation enthalpy (kcal/mol)
O-H	CC(=O)CC(C[O])CC(C)=O + hydrogen atom ([H])	105.3
C-H	[CH2]C(=O)CC(CO)CC(C)=O + hydrogen atom ([H])	96.9
C-O	[CH2]C(CC(C)=O)CC(C)=O + hydroxyl radical ([OH])	95.8
C-H	CC(=O)C[C](CO)CC(C)=O + hydrogen atom ([H])	95.1
C-H	CC(=O)CC([CH]O)CC(C)=O + hydrogen atom ([H])	93.4
C-H	CC(=O)[CH]C(CO)CC(C)=O + hydrogen atom ([H])	92.2
C-C	CC(=O)C[CH]CC(C)=O + [CH2]O	86.3
C-C	methyl radical ([CH3]) + CC(=O)CC(CO)C[C]=O	85.6
C-C	acetyl radical (C[C]=O) + [CH2]C(CO)CC(C)=O	84.6
C-C	[CH2]C(C)=O + CC(=O)C[CH]CO	83.5

CC(=O)CC(CO)CCN

bond	radicals formed	bond dissociation enthalpy (kcal/mol)
O-H	CC(=O)CC(C[O])CCN + hydrogen atom ([H])	106.8
N-H	CC(=O)CC(CO)CC[NH] + hydrogen atom ([H])	100.9
C-H	CC(=O)CC([CH]CN)CO + hydrogen atom ([H])	99.1
C-H	CC(=O)C[C](CO)CCN + hydrogen atom ([H])	96.8
C-O	[CH2]C(CCN)CC(C)=O + hydroxyl radical ([OH])	96.8
C-H	[CH2]C(=O)CC(CO)CCN + hydrogen atom ([H])	96.3
C-H	CC(=O)CC([CH]O)CCN + hydrogen atom ([H])	94.2
C-H	CC(=O)CC(CO)C[CH]N + hydrogen atom ([H])	93.3
C-H	CC(=O)[CH]C(CO)CCN + hydrogen atom ([H])	91.2
C-C	CC(=O)C[CH]CO + [CH2]CN	89.9
C-N	[CH2]CC(CO)CC(C)=O + amino radical ([NH2])	87.6
C-C	CC(=O)C[CH]CCN + [CH2]O	87.4
C-C	methyl radical ([CH3]) + NCCC(CO)C[C]=O	84.3
C-C	acetyl radical (C[C]=O) + [CH2]C(CO)CCN	84.1
C-C	[CH2]C(CO)CC(C)=O + [CH2]N	83.9
C-C	[CH2]C(C)=O + NCC[CH]CO	83.6